Computed bond lengths and angles of CS(=O)(=O)C/C=C/c1cccc(CN)c1 (gas phase, atoms numbered as in the SMILES, hydrogens last):

| bond | length (Å) |
| --- | --- |
| C1-S2 | 1.766 |
| S2=O3 | 1.435 |
| S2=O4 | 1.434 |
| S2-C5 | 1.786 |
| C5-C6 | 1.490 |
| C6=C7 | 1.338 |
| C7-C8 | 1.467 |
| C8:C9 | 1.400 |
| C9:C10 | 1.385 |
| C10:C11 | 1.393 |
| C11:C12 | 1.391 |
| C12-C13 | 1.508 |
| C13-N14 | 1.461 |
| C12:C15 | 1.394 |
| C15:C8 | 1.396 |

| angle | value (degrees) |
| --- | --- |
| C1-S2-O3 | 108.0 |
| C1-S2-O4 | 108.3 |
| C1-S2-C5 | 103.9 |
| O3-S2-O4 | 120.1 |
| O3-S2-C5 | 107.7 |
| O4-S2-C5 | 107.6 |
| S2-C5-C6 | 112.2 |
| C5-C6-C7 | 122.8 |
| C6-C7-C8 | 126.2 |
| C7-C8-C9 | 122.5 |
| C7-C8-C15 | 118.6 |
| C9-C8-C15 | 118.8 |
| C8-C9-C10 | 120.1 |
| C9-C10-C11 | 120.4 |